## Calculated enthalpies of isomers of C14H20N6O2 (isolated molecules, 298.15 K, from a machine-learned potential, ±0.9 kcal/mol)

isomer,ΔH relative to the lowest isomer listed (kcal/mol)
CC(C)(CN)c1nn[nH]c1NC(=O)c1ccc(CO)c(N)c1,0.0
O=C(O)[C@@]1(Nc2ccc[nH]2)CCC[C@@H](NCc2cn[nH]n2)C1,11.9
O=C(O[C@@H]1CCNc2ncnnc21)[C@]12CCCC[C@H]1NCN2,11.9
CCOc1ncc(N(C)C)c(NN)c1NC(=O)n1cccc1,28.9
NN[C@@H]1CCN[C@@H]2CCC[C@@](C#Cc3ncno3)(C(N)=O)[C@@H]12,68.3
NCn1nnc2c(/C=N/O)cc(CCC3(NO)CCC3)cc21,100.3